**Computed effects of one substituent (isolated molecules, 298.15 K, from a machine-learned potential, ±0.02 eV)**

Bond dissociation enthalpy:

{"substituent": "H", "molecule": "2-acetoxypyridine (CC(=O)Oc1ccccn1)", "product": "CC(=O)Oc1c[c]ccn1 + [H]", "bond_dissociation_enthalpy_ev": 4.882}
{"substituent": "mercapto", "molecule": "CC(=O)Oc1cccc(S)n1", "product": "CC(=O)Oc1c[c]cc(S)n1 + [H]", "bond_dissociation_enthalpy_ev": 4.892}
{"substituent": "bromo", "molecule": "CC(=O)Oc1cccc(Br)n1", "product": "CC(=O)Oc1c[c]cc(Br)n1 + [H]", "bond_dissociation_enthalpy_ev": 4.902}
{"substituent": "methylsulfonyl", "molecule": "CC(=O)Oc1cccc(S(C)(=O)=O)n1", "product": "CC(=O)Oc1c[c]cc(S(C)(=O)=O)n1 + [H]", "bond_dissociation_enthalpy_ev": 4.903}
{"substituent": "fluoro", "molecule": "CC(=O)Oc1cccc(F)n1", "product": "CC(=O)Oc1c[c]cc(F)n1 + [H]", "bond_dissociation_enthalpy_ev": 4.924}

{"substituent": "methoxy", "molecule": "COc1cccc(NCSC)c1", "product": "COc1c[c]ccc1 + CSC[NH]", "bond_dissociation_enthalpy_ev": 4.340}
{"substituent": "methyl", "molecule": "CSCNc1cccc(C)c1", "product": "CSC[NH] + Cc1c[c]ccc1", "bond_dissociation_enthalpy_ev": 4.343}
{"substituent": "carboxy", "molecule": "CSCNc1cccc(C(=O)O)c1", "product": "CSC[NH] + O=C(O)c1c[c]ccc1", "bond_dissociation_enthalpy_ev": 4.386}
{"substituent": "carbamoyl", "molecule": "CSCNc1cccc(C(N)=O)c1", "product": "CSC[NH] + NC(=O)c1c[c]ccc1", "bond_dissociation_enthalpy_ev": 4.394}
{"substituent": "methylsulfonyl", "molecule": "CSCNc1cccc(S(C)(=O)=O)c1", "product": "CSC[NH] + CS(=O)(=O)c1c[c]ccc1", "bond_dissociation_enthalpy_ev": 4.424}

Proton affinity:

{"substituent": "formyl", "molecule": "O=Cc1ccncn1", "product": "O=Cc1cc[nH+]cn1", "proton_affinity_ev": 8.967}
{"substituent": "acetyl", "molecule": "CC(=O)c1ccncn1", "product": "CC(=O)c1cc[nH+]cn1", "proton_affinity_ev": 9.102}
{"substituent": "hydroxy", "molecule": "Oc1ccncn1", "product": "Oc1cc[nH+]cn1", "proton_affinity_ev": 9.394}
{"substituent": "benzyl", "molecule": "c1ccc(Cc2ccncn2)cc1", "product": "c1ccc(Cc2cc[nH+]cn2)cc1", "proton_affinity_ev": 9.509}
{"substituent": "tert-butyl", "molecule": "CC(C)(C)c1ccncn1", "product": "CC(C)(C)c1cc[nH+]cn1", "proton_affinity_ev": 9.556}